# Calculated conformers (gas phase, atoms numbered as in the SMILES, hydrogens last, from a machine-learned potential, ±0.1 kcal/mol)

## C(=N\c1cncnn1)/[C@H]1C[C@H]2SCC[C@]2(O[C@H]2CCCCN2)C1

| conformer | shape | ΔE (kcal/mol) |
| --- | --- | --- |
| 1 | C1-N2-C3-C4 -137°; N2-C1-C9-C10 -112°; C14-C15-O16-C17 -69°; C15-O16-C17-C18 121°; O16 on C17 equatorial; hydrogen bond N22-H···N2 2.12 Å | 0.00 |
| 2 | C1-N2-C3-C4 -145°; N2-C1-C9-C10 120°; C14-C15-O16-C17 -46°; C15-O16-C17-C18 179°; O16 on C17 equatorial | 2.15 |
| 3 | C1-N2-C3-C4 -149°; N2-C1-C9-C10 133°; C14-C15-O16-C17 -68°; C15-O16-C17-C18 120°; O16 on C17 equatorial | 3.16 |
| 4 | C1-N2-C3-C4 -146°; N2-C1-C9-C10 9°; C14-C15-O16-C17 -69°; C15-O16-C17-C18 109° | 3.22 |
| 5 | C1-N2-C3-C4 -144°; N2-C1-C9-C10 -132°; C14-C15-O16-C17 -53°; C15-O16-C17-C18 -42°; O16 on C17 equatorial | 3.41 |

## C(=N/c1cncnn1)/C1CCCCC1

| conformer | shape | ΔE (kcal/mol) |
| --- | --- | --- |
| 1 | C1-N2-C3-C4 -132°; N2-C1-C9-C10 133°; C1 on C9 equatorial | 0.00 |
| 2 | C1-N2-C3-C4 -130°; N2-C1-C9-C10 134°; C1 on C9 axial | 2.19 |
| 3 | C1-N2-C3-C4 -120°; N2-C1-C9-C10 -94°; C1 on C9 equatorial | 2.80 |

## C(=N\c1cncnn1)/C1CCCCC1

| conformer | shape | ΔE (kcal/mol) |
| --- | --- | --- |
| 1 | C1-N2-C3-C4 145°; N2-C1-C9-C10 -120°; C1 on C9 equatorial | 0.00 |
| 2 | C1-N2-C3-C4 -148°; N2-C1-C9-C10 114°; C1 on C9 equatorial | 0.03 |
| 3 | C1-N2-C3-C4 -146°; N2-C1-C9-C10 -135°; C1 on C9 axial | 0.86 |
| 4 | C1-N2-C3-C4 146°; N2-C1-C9-C10 123°; C1 on C9 axial | 1.79 |